# Effects of one substituent (computed, isolated molecules, 298.15 K, ±0.5 kcal/mol)

## Bond dissociation enthalpy

{"substituent": "chloro", "molecule": "CC(CCl)N=O", "product": "C[CH]CCl + [N]=O", "bond_dissociation_enthalpy_kcal_per_mol": 37.3}
{"substituent": "silyl", "molecule": "CC(C[SiH3])N=O", "product": "C[CH]C[SiH3] + [N]=O", "bond_dissociation_enthalpy_kcal_per_mol": 38.4}
{"substituent": "fluoro", "molecule": "CC(CF)N=O", "product": "C[CH]CF + [N]=O", "bond_dissociation_enthalpy_kcal_per_mol": 39.2}
{"substituent": "4-(trifluoromethyl)phenyl", "molecule": "CC(Cc1ccc(C(F)(F)F)cc1)N=O", "product": "C[CH]Cc1ccc(C(F)(F)F)cc1 + [N]=O", "bond_dissociation_enthalpy_kcal_per_mol": 40.1}
{"substituent": "H", "molecule": "CC(C)N=O", "product": "C[CH]C + [N]=O", "bond_dissociation_enthalpy_kcal_per_mol": 40.3}
{"substituent": "ethynyl", "molecule": "C#CCC(C)N=O", "product": "C#CC[CH]C + [N]=O", "bond_dissociation_enthalpy_kcal_per_mol": 40.3}
{"substituent": "methyl", "molecule": "CCC(C)N=O", "product": "C[CH]CC + [N]=O", "bond_dissociation_enthalpy_kcal_per_mol": 40.6}
{"substituent": "propynyl", "molecule": "CC#CCC(C)N=O", "product": "CC#CC[CH]C + [N]=O", "bond_dissociation_enthalpy_kcal_per_mol": 40.7}
{"substituent": "methoxymethyl", "molecule": "COCCC(C)N=O", "product": "C[CH]CCOC + [N]=O", "bond_dissociation_enthalpy_kcal_per_mol": 40.8}

{"substituent": "methoxycarbonyl", "molecule": "COC(=O)COC(=S)CS(C)=O", "product": "COC(=O)COC(=S)[CH]S(C)=O + [H]", "bond_dissociation_enthalpy_kcal_per_mol": 88.4}
{"substituent": "difluoromethyl", "molecule": "CS(=O)CC(=S)OCC(F)F", "product": "CS(=O)[CH]C(=S)OCC(F)F + [H]", "bond_dissociation_enthalpy_kcal_per_mol": 89.7}
{"substituent": "H", "molecule": "COC(=S)CS(C)=O", "product": "COC(=S)[CH]S(C)=O + [H]", "bond_dissociation_enthalpy_kcal_per_mol": 90.0}
{"substituent": "propargyl", "molecule": "C#CCCOC(=S)CS(C)=O", "product": "C#CCCOC(=S)[CH]S(C)=O + [H]", "bond_dissociation_enthalpy_kcal_per_mol": 90.4}
{"substituent": "4-cyanophenyl", "molecule": "CS(=O)CC(=S)OCc1ccc(C#N)cc1", "product": "CS(=O)[CH]C(=S)OCc1ccc(C#N)cc1 + [H]", "bond_dissociation_enthalpy_kcal_per_mol": 92.6}
{"substituent": "amino", "molecule": "CS(=O)CC(=S)OCN", "product": "CS(=O)[CH]C(=S)OCN + [H]", "bond_dissociation_enthalpy_kcal_per_mol": 93.3}

## Deprotonation enthalpy

{"substituent": "cyano", "molecule": "COC(O)(C#N)CO", "product": "COC([O-])(C#N)CO", "deprotonation_enthalpy_kcal_per_mol": 337.4}
{"substituent": "trifluoromethyl", "molecule": "COC(O)(CO)C(F)(F)F", "product": "COC([O-])(CO)C(F)(F)F", "deprotonation_enthalpy_kcal_per_mol": 340.8}
{"substituent": "dimethylphosphino", "molecule": "COC(O)(CO)P(C)C", "product": "COC([O-])(CO)P(C)C", "deprotonation_enthalpy_kcal_per_mol": 345.5}
{"substituent": "acetyl", "molecule": "COC(O)(CO)C(C)=O", "product": "COC([O-])(CO)C(C)=O", "deprotonation_enthalpy_kcal_per_mol": 348.2}
{"substituent": "methyl", "molecule": "COC(C)(O)CO", "product": "COC(C)([O-])CO", "deprotonation_enthalpy_kcal_per_mol": 355.9}
{"substituent": "H", "molecule": "COC(O)CO", "product": "COC([O-])CO", "deprotonation_enthalpy_kcal_per_mol": 356.7}